# Reaction thermochemistry, calculated (isolated molecules, 298.15 K, ±0.8 kcal/mol)

reaction: type, reaction enthalpy (kcal/mol), ΔG (kcal/mol), log10 K
NCC1CC(S)C(=O)O1 + ClCl → NCC1(Cl)CC(S)C(=O)O1 + Cl: chlorination of a saturated carbon, -32.1, -31.6, 23.1
NCC1CC(S)C(=O)O1 + ClCl → NCC1OC(=O)C(S)C1Cl + Cl: chlorination of a saturated carbon, -28.1, -27.6, 20.3
COC(O)(Cc1ccc(Cl)cc1)OC(C)=O → COC(=Cc1ccc(Cl)cc1)OC(C)=O + O: loss of water, 22.8, 10.6, -7.8
COC(O)(Cc1ccc(Cl)cc1)OC(C)=O + C → CC + COC(O)(Cc1ccc(Cl)cc1)OC=O: exchange of groups with methane, 11.1, 10.6, -7.8
CC(C)c1ccc2nc(CN)[nH]c2c1 + ClCl → CC(C)c1ccc2nc(CN)[nH]c2c1Cl + Cl: chlorination of the aromatic ring, -29.8, -29.2, 21.4
CC(C)c1ccc2nc(CN)[nH]c2c1 + ClCl → CC(C)c1cc(Cl)c2nc(CN)[nH]c2c1 + Cl: chlorination of the aromatic ring, -28.9, -28.4, 20.8